**Conformers (calculated, isolated molecules, atoms numbered as in the SMILES, hydrogens last, machine-learned potential, ±0.004 eV)**

**COC/N=C/C=C\S(C)(=O)=O**

| conformer | shape | energy above the lowest (eV) |
| --- | --- | --- |
| 1 | C1-O2-C3-N4 84°; O2-C3-N4-C5 4°; N4-C5-C6-C7 173°; C6-C7-S8-C9 -116° | 0.000 |
| 2 | C1-O2-C3-N4 -70°; O2-C3-N4-C5 -133°; N4-C5-C6-C7 -179°; C6-C7-S8-C9 107° | 0.036 |
| 3 | C1-O2-C3-N4 -70°; O2-C3-N4-C5 -133°; N4-C5-C6-C7 180°; C6-C7-S8-C9 110° | 0.036 |
| 4 | C1-O2-C3-N4 69°; O2-C3-N4-C5 137°; N4-C5-C6-C7 -177°; C6-C7-S8-C9 110° | 0.045 |
| 5 | C1-O2-C3-N4 -67°; O2-C3-N4-C5 140°; N4-C5-C6-C7 180°; C6-C7-S8-C9 -111° | 0.056 |

**COC/N=C\C=C/S(C)(=O)=O**

| conformer | shape | energy above the lowest (eV) |
| --- | --- | --- |
| 1 | C1-O2-C3-N4 66°; O2-C3-N4-C5 170°; N4-C5-C6-C7 -170°; C6-C7-S8-C9 76° | 0.000 |
| 2 | C1-O2-C3-N4 -66°; O2-C3-N4-C5 -175°; N4-C5-C6-C7 -165°; C6-C7-S8-C9 74° | 0.009 |
| 3 | C1-O2-C3-N4 70°; O2-C3-N4-C5 54°; N4-C5-C6-C7 175°; C6-C7-S8-C9 -80° | 0.019 |

**OCCC[C@@](O)(OC1CC1)c1nnsn1**

| conformer | shape | energy above the lowest (eV) |
| --- | --- | --- |
| 1 | H16-O1-C2-C3 49°; O1-C2-C3-C4 64°; C2-C3-C4-C5 -71°; C3-C4-C5-O6 75°; C4-C5-O6-H23 -49°; hydrogen bond O1-H···N12 2.16 Å; hydrogen bond O6-H···O1 1.74 Å | 0.000 |
| 2 | H16-O1-C2-C3 64°; O1-C2-C3-C4 -82°; C2-C3-C4-C5 71°; C3-C4-C5-O6 -68°; C4-C5-O6-H23 -144°; hydrogen bond O1-H···O6 1.91 Å; hydrogen bond O6-H···N12 2.07 Å | 0.021 |
| 3 | H16-O1-C2-C3 -62°; O1-C2-C3-C4 -62°; C2-C3-C4-C5 174°; C3-C4-C5-O6 -58°; C4-C5-O6-H23 -145°; hydrogen bond O6-H···N12 2.09 Å | 0.034 |
| 4 | H16-O1-C2-C3 62°; O1-C2-C3-C4 60°; C2-C3-C4-C5 179°; C3-C4-C5-O6 -57°; C4-C5-O6-H23 -142°; hydrogen bond O6-H···N15 2.13 Å | 0.052 |
| 5 | H16-O1-C2-C3 -56°; O1-C2-C3-C4 84°; C2-C3-C4-C5 -73°; C3-C4-C5-O6 -53°; C4-C5-O6-H23 -172°; hydrogen bond O1-H···O7 1.90 Å | 0.071 |